Calculated vibrations (gas phase, harmonic):

**O=C(O)[C@@H]1C=C[C@@H]([SiH3])C=C1, C7H10O2Si**

Vibrational wavenumbers, cm⁻¹: 30, 42, 123, 128, 170, 233, 302, 376, 416, 459, 535, 561, 588, 604, 620, 644, 694, 729, 746, 828, 902, 924, 933, 948, 960, 963, 987, 991, 1019, 1022, 1107, 1139, 1165, 1184, 1221, 1279, 1323, 1340, 1378, 1402, 1440, 1673, 1724, 1819, 2243, 2249, 2261, 2982, 3026, 3166, 3168, 3199, 3202, 3773
Zero-point energy: 400 kJ/mol
Entropy at 298.15 K (vibrations below 60 cm^-1 counted as 60): 417.9 J/(mol K)
Rotational constants (GHz): 2.908, 0.617, 0.556

**C#C[C@H]1CCC[C@H](/N=C/c2nc(OC)n[nH]2)C[C@H]1[Si](C)(C)C, C16H26N4OSi**

Vibrational wavenumbers, cm⁻¹: 19, 23, 35, 42, 64, 75, 83, 109, 116, 129, 139, 144, 161, 164, 175, 177, 189, 197, 204, 213, 224, 255, 273, 294, 302, 310, 318, 341, 382, 401, 421, 464, 492, 514, 573, 586, 591, 630, 639, 643, 648, 678, 697, 702, 716, 720, 744, 758, 767, 769, 796, 817, 845, 859, 862, 877, 883, 900, 916, 951, 975, 1003, 1019, 1034, 1062, 1072, 1092, 1115, 1121, 1132, 1164, 1169, 1171, 1189, 1205, 1231, 1247, 1256, 1283, 1288, 1291, 1297, 1303, 1312, 1315, 1338, 1350, 1359, 1381, 1385, 1394, 1408, 1412, 1430, 1456, 1457, 1458, 1461, 1469, 1471, 1476, 1484, 1487, 1494, 1497, 1499, 1508, 1514, 1578, 1593, 1703, 2163, 2996, 3000, 3009, 3020, 3025, 3026, 3027, 3028, 3029, 3031, 3050, 3069, 3070, 3075, 3076, 3081, 3105, 3107, 3108, 3109, 3113, 3117, 3126, 3173, 3458, 3675
Zero-point energy: 1060 kJ/mol
Entropy at 298.15 K (vibrations below 60 cm^-1 counted as 60): 701.0 J/(mol K)
Rotational constants (GHz): 0.468, 0.103, 0.095

**C#C[C@H]1CCC[C@H](/N=C/c2nc(OC)n[nH]2)C[C@@H]1[Si](C)(C)C, C16H26N4OSi**

Vibrational wavenumbers, cm⁻¹: 15, 24, 36, 40, 56, 79, 92, 97, 107, 124, 139, 151, 156, 166, 179, 182, 188, 196, 197, 217, 228, 250, 271, 278, 296, 313, 340, 367, 374, 415, 435, 449, 503, 520, 547, 582, 603, 612, 632, 643, 644, 679, 697, 699, 720, 722, 741, 759, 766, 768, 816, 818, 839, 853, 859, 866, 879, 910, 926, 970, 999, 1009, 1016, 1044, 1067, 1084, 1092, 1096, 1100, 1129, 1152, 1173, 1180, 1189, 1194, 1216, 1227, 1265, 1280, 1289, 1290, 1298, 1306, 1312, 1318, 1330, 1347, 1360, 1367, 1382, 1387, 1402, 1404, 1422, 1455, 1455, 1457, 1460, 1469, 1472, 1476, 1486, 1491, 1498, 1498, 1506, 1509, 1513, 1580, 1590, 1702, 2165, 2952, 2996, 3012, 3025, 3025, 3026, 3028, 3028, 3031, 3041, 3054, 3068, 3070, 3072, 3081, 3087, 3104, 3107, 3109, 3111, 3112, 3121, 3131, 3173, 3461, 3667
Zero-point energy: 1060 kJ/mol
Entropy at 298.15 K (vibrations below 60 cm^-1 counted as 60): 701.6 J/(mol K)
Rotational constants (GHz): 0.482, 0.100, 0.091

**C#C[C@H]1CCC[C@H](/N=C\c2nc(OC)n[nH]2)C[C@@H]1[Si](C)(C)C, C16H26N4OSi**

Vibrational wavenumbers, cm⁻¹: 23, 27, 42, 47, 62, 86, 101, 105, 113, 146, 153, 158, 172, 173, 180, 186, 191, 200, 210, 225, 235, 255, 269, 277, 301, 318, 346, 370, 382, 408, 449, 481, 501, 511, 544, 583, 588, 592, 631, 638, 640, 679, 696, 699, 719, 728, 734, 757, 769, 772, 815, 819, 840, 858, 859, 867, 879, 905, 919, 928, 985, 1006, 1009, 1034, 1047, 1063, 1083, 1100, 1120, 1135, 1152, 1173, 1183, 1186, 1189, 1225, 1233, 1251, 1265, 1282, 1286, 1289, 1296, 1317, 1330, 1348, 1362, 1365, 1373, 1385, 1390, 1404, 1421, 1423, 1454, 1456, 1457, 1460, 1468, 1470, 1475, 1480, 1490, 1493, 1498, 1498, 1507, 1511, 1570, 1589, 1683, 2164, 2992, 3023, 3024, 3025, 3026, 3027, 3028, 3032, 3038, 3050, 3053, 3071, 3073, 3079, 3083, 3086, 3103, 3104, 3107, 3108, 3115, 3118, 3130, 3177, 3462, 3670
Zero-point energy: 1061 kJ/mol
Entropy at 298.15 K (vibrations below 60 cm^-1 counted as 60): 689.9 J/(mol K)
Rotational constants (GHz): 0.327, 0.194, 0.156

**CC(=O)O[C@H]1C[C@H](F)CCC1=O, C8H11FO3**

Vibrational wavenumbers, cm⁻¹: 61, 70, 82, 99, 122, 170, 186, 279, 309, 352, 372, 402, 453, 503, 577, 606, 638, 676, 733, 780, 840, 864, 928, 937, 965, 999, 1022, 1060, 1071, 1101, 1130, 1145, 1150, 1174, 1238, 1263, 1275, 1327, 1342, 1355, 1387, 1391, 1393, 1406, 1421, 1480, 1481, 1486, 1488, 1496, 1793, 1814, 3048, 3054, 3057, 3066, 3078, 3083, 3109, 3117, 3134, 3144, 3182
Zero-point energy: 489 kJ/mol
Entropy at 298.15 K (vibrations below 60 cm^-1 counted as 60): 447.9 J/(mol K)
Rotational constants (GHz): 1.826, 0.605, 0.537

**CC(=O)O[C@H]1C[C@@H](F)CCC1=O, C8H11FO3**

Vibrational wavenumbers, cm⁻¹: 56, 65, 79, 94, 119, 187, 215, 266, 305, 313, 368, 416, 465, 492, 505, 580, 610, 676, 726, 764, 850, 886, 932, 946, 1001, 1011, 1060, 1072, 1075, 1104, 1137, 1138, 1162, 1187, 1252, 1266, 1277, 1301, 1330, 1346, 1353, 1398, 1408, 1412, 1421, 1480, 1481, 1488, 1499, 1517, 1796, 1814, 3037, 3038, 3050, 3055, 3062, 3068, 3114, 3121, 3134, 3145, 3184
Zero-point energy: 489 kJ/mol
Entropy at 298.15 K (vibrations below 60 cm^-1 counted as 60): 450.1 J/(mol K)
Rotational constants (GHz): 1.869, 0.560, 0.479